Bonds broken and formed, computed (isolated molecules, 298.15 K, bond dissociation enthalpies in kcal/mol, ±0.6 kcal/mol)

FC(F)(F)OC1CCCC1 (trifluoromethoxycyclopentane) + OO (hydrogen peroxide) → OC1CCCC1OC(F)(F)F + O (water): ΔH -64.6 kcal/mol
  broken: C-H in FC(F)(F)OC1CCCC1 (trifluoromethoxycyclopentane) 97.1, O-O in OO (hydrogen peroxide) 50.1
  formed: C-O in OC1CCCC1OC(F)(F)F 93.2, H-O in O (water) 118.6

COC(=O)C(CSC)OC(C)=O + ClCl (chlorine) → Cl (hydrogen chloride) + COC(=O)C(OC(C)=O)C(Cl)SC: ΔH -26.9 kcal/mol
  broken: H-C in COC(=O)C(CSC)OC(C)=O 93.3, Cl-Cl in ClCl (chlorine) 57.8
  formed: H-Cl in Cl (hydrogen chloride) 103.0, C-Cl in COC(=O)C(OC(C)=O)C(Cl)SC 75.0